# Computed conformers (isolated molecules, atoms numbered as in the SMILES, hydrogens last, machine-learned potential, ±0.4 kJ/mol)

## C#Cn1nnc2c1[C@@H]([C@@H](Nc1ncnc(C)n1)B(O)O)[C@@H]2Cl

conformer  shape                                                                                               ΔE (kJ/mol)
1          C7-C8-C9-N10 163°; C8-C9-N10-C11 72°; C9-N10-C11-N12 -168°; C8-C9-B18-O19 19°; C9-B18-O19-H31 174°  0.0
2          C7-C8-C9-N10 49°; C8-C9-N10-C11 -88°; C9-N10-C11-N12 8°; C8-C9-B18-O19 62°; C9-B18-O19-H31 -176°    6.7
3          C7-C8-C9-N10 162°; C8-C9-N10-C11 72°; C9-N10-C11-N12 -169°; C8-C9-B18-O19 22°; C9-B18-O19-H31 -6°   14.0
4          C7-C8-C9-N10 45°; C8-C9-N10-C11 163°; C9-N10-C11-N12 172°; C8-C9-B18-O19 99°; C9-B18-O19-H31 -171°  14.4

## C#Cn1nnc2c1[C@@H]([C@@H](Nc1ncnc(C)n1)B(O)O)[C@H]2Cl

conformer  shape                                                                                                                                 ΔE (kJ/mol)
1          C7-C8-C9-N10 38°; C8-C9-N10-C11 -162°; C9-N10-C11-N12 174°; C8-C9-B18-O19 9°; C9-B18-O19-H31 176°; hydrogen bond O20-H···N17 1.87 Å   0.0
2          C7-C8-C9-N10 169°; C8-C9-N10-C11 83°; C9-N10-C11-N12 2°; C8-C9-B18-O19 -174°; C9-B18-O19-H31 -177°                                    5.3
3          C7-C8-C9-N10 169°; C8-C9-N10-C11 84°; C9-N10-C11-N12 -175°; C8-C9-B18-O19 13°; C9-B18-O19-H31 171°                                    7.2
4          C7-C8-C9-N10 171°; C8-C9-N10-C11 63°; C9-N10-C11-N12 -165°; C8-C9-B18-O19 -79°; C9-B18-O19-H31 -2°; hydrogen bond O19-H···N17 1.80 Å  8.5
5          C7-C8-C9-N10 35°; C8-C9-N10-C11 -82°; C9-N10-C11-N12 -13°; C8-C9-B18-O19 32°; C9-B18-O19-H31 -4°                                      11.9

## C#Cn1nnc2c1[C@@H]([C@H](Nc1ncnc(C)n1)B(O)O)[C@@H]2Cl

conformer  shape                                                                                                ΔE (kJ/mol)
1          C7-C8-C9-N10 -63°; C8-C9-N10-C11 -70°; C9-N10-C11-N12 -13°; C8-C9-B18-O19 165°; C9-B18-O19-H31 -10°  0.0
2          C7-C8-C9-N10 -66°; C8-C9-N10-C11 91°; C9-N10-C11-N12 176°; C8-C9-B18-O19 107°; C9-B18-O19-H31 -179°  4.5
3          C7-C8-C9-N10 59°; C8-C9-N10-C11 -91°; C9-N10-C11-N12 180°; C8-C9-B18-O19 -177°; C9-B18-O19-H31 179°  6.8
4          C7-C8-C9-N10 174°; C8-C9-N10-C11 76°; C9-N10-C11-N12 -167°; C8-C9-B18-O19 150°; C9-B18-O19-H31 0°    9.7
5          C7-C8-C9-N10 52°; C8-C9-N10-C11 98°; C9-N10-C11-N12 169°; C8-C9-B18-O19 -57°; C9-B18-O19-H31 178°    13.7

## C#Cn1nnc2c1[C@@H]([C@H](Nc1ncnc(C)n1)B(O)O)[C@H]2Cl

conformer  shape                                                                                                                               ΔE (kJ/mol)
1          C7-C8-C9-N10 -38°; C8-C9-N10-C11 -56°; C9-N10-C11-N12 175°; C8-C9-B18-O19 66°; C9-B18-O19-H31 4°; hydrogen bond O19-H···N17 1.89 Å  0.0
2          C7-C8-C9-N10 175°; C8-C9-N10-C11 78°; C9-N10-C11-N12 -5°; C8-C9-B18-O19 138°; C9-B18-O19-H31 178°                                   11.6
3          C7-C8-C9-N10 174°; C8-C9-N10-C11 76°; C9-N10-C11-N12 176°; C8-C9-B18-O19 -47°; C9-B18-O19-H31 -179°                                 12.0
4          C7-C8-C9-N10 175°; C8-C9-N10-C11 76°; C9-N10-C11-N12 -169°; C8-C9-B18-O19 154°; C9-B18-O19-H31 -3°                                  16.7

## CO/C=C/C=C/S(C)(=O)=O

conformer  shape                                                   ΔE (kJ/mol)
1          C1-O2-C3-C4 0°; C3-C4-C5-C6 -180°; C5-C6-S7-C8 112°     0.0
2          C1-O2-C3-C4 -173°; C3-C4-C5-C6 -179°; C5-C6-S7-C8 112°  7.4
3          C1-O2-C3-C4 2°; C3-C4-C5-C6 24°; C5-C6-S7-C8 109°       14.6
4          C1-O2-C3-C4 165°; C3-C4-C5-C6 -31°; C5-C6-S7-C8 113°    21.2

## COC(=O)[C@@H](Br)CF

conformer  shape                                                 ΔE (kJ/mol)
1          C1-O2-C3-O4 2°; O2-C3-C5-Br6 92°; C3-C5-C7-F8 68°     0.0
2          C1-O2-C3-O4 -1°; O2-C3-C5-Br6 -78°; C3-C5-C7-F8 60°   2.2
3          C1-O2-C3-O4 -2°; O2-C3-C5-Br6 -82°; C3-C5-C7-F8 171°  7.4
4          C1-O2-C3-O4 1°; O2-C3-C5-Br6 -8°; C3-C5-C7-F8 -61°    10.3